Heats of reaction, calculated (isolated molecules, 298.15 K, ±0.6 kcal/mol):

reaction: type, reaction enthalpy (kcal/mol), ΔG (kcal/mol), log10 K
CNc1cnc[nH]1 + nitric acid (O[N+](=O)[O-]) -> CNc1[nH]cnc1[N+](=O)[O-] + water (O): nitration of the aromatic ring with nitric acid, -34.1, -32.7, 24.0
CNc1cnc[nH]1 + chlorine (ClCl) -> ClCNc1cnc[nH]1 + hydrogen chloride (Cl): chlorination of a saturated carbon, -33.5, -32.9, 24.1